Proton affinities of CNC(=O)C(N)C(C)=O, calculated (gas phase, 298.15 K, ±0.02 eV):

{"ion_formed": "CNC(=O)C([NH3+])C(C)=O", "atom": "N", "proton_affinity_ev": 9.560}
{"ion_formed": "CNC(=[OH+])C(N)C(C)=O", "atom": "O", "proton_affinity_ev": 9.480}